## Bond strengths, calculated (isolated molecules, 298.15 K, some bonds left out, from a machine-learned potential, ±0.5 kcal/mol)

### CS(=O)(=O)Oc1ncccc1N

bond	radicals formed	bond dissociation enthalpy (kcal/mol)
C-S	[CH3] + Nc1cccnc1O[S](=O)=O	79.9
O-S	C[S](=O)=O + Nc1cccnc1[O]	54.3
C-O	CS([O])(=O)=O + Nc1[c]nccc1	101.3
C-N	CS(=O)(=O)Oc1[c]cccn1 + [NH2]	108.7
C-H	[CH2]S(=O)(=O)Oc1ncccc1N + [H]	105.2
C-H	CS(=O)(=O)Oc1n[c]ccc1N + [H]	110.1
C-H	CS(=O)(=O)Oc1nc[c]cc1N + [H]	114.0
C-H	CS(=O)(=O)Oc1ncc[c]c1N + [H]	113.5
N-H	CS(=O)(=O)Oc1ncccc1[NH] + [H]	93.1

### COC(=O)c1cccc(S(=O)(=O)NCN)c1

bond	radicals formed	bond dissociation enthalpy (kcal/mol)
C-O	[CH3] + NCNS(=O)(=O)c1cccc(C([O])=O)c1	88.9
C-O	C[O] + NCNS(=O)(=O)c1cccc([C]=O)c1	101.5
C-C	CO[C]=O + NCNS(=O)(=O)c1c[c]ccc1	107.7
C-S	COC(=O)c1c[c]ccc1 + NCN[S](=O)=O	83.1
N-S	COC(=O)c1cccc([S](=O)=O)c1 + [NH]CN	73.4
C-N	COC(=O)c1cccc(S([NH])(=O)=O)c1 + [CH2]N	84.8
C-N	[CH2]NS(=O)(=O)c1cccc(C(=O)OC)c1 + [NH2]	83.5
C-H	COC(=O)c1[c]ccc(S(=O)(=O)NCN)c1 + [H]	114.4
C-H	COC(=O)c1c[c]cc(S(=O)(=O)NCN)c1 + [H]	113.5
C-H	COC(=O)c1cc[c]c(S(=O)(=O)NCN)c1 + [H]	114.4
N-H	COC(=O)c1cccc(S(=O)(=O)[N]CN)c1 + [H]	100.7
C-H	COC(=O)c1cccc(S(=O)(=O)N[CH]N)c1 + [H]	90.6
N-H	COC(=O)c1cccc(S(=O)(=O)NC[NH])c1 + [H]	101.7
C-H	COC(=O)c1[c]c(S(=O)(=O)NCN)ccc1 + [H]	115.0

### CC(=O)Nc1cccnc1Br

bond	radicals formed	bond dissociation enthalpy (kcal/mol)
C-C	[CH3] + O=[C]Nc1cccnc1Br	89.3
C-N	C[C]=O + [NH]c1cccnc1Br	84.4
C-N	CC([NH])=O + Brc1[c]cccn1	113.0
C-Br	CC(=O)Nc1[c]nccc1 + [Br]	77.9
C-H	[CH2]C(=O)Nc1cccnc1Br + [H]	98.0
N-H	CC(=O)[N]c1cccnc1Br + [H]	100.4
C-H	CC(=O)Nc1[c]ccnc1Br + [H]	112.8
C-H	CC(=O)Nc1c[c]cnc1Br + [H]	113.8
C-H	CC(=O)Nc1cc[c]nc1Br + [H]	109.5